Bond lengths and angles, calculated (gas phase, atoms numbered as in the SMILES, hydrogens last)

N#COC[C@H](Nc1cnc[nH]1)[C@@H]1C[C@@H]1CSc1ccccc1:

bond,length (Å)
N1#C2,1.162
C2-O3,1.283
O3-C4,1.463
C4-C5,1.515
C5-N6,1.462
N6-C7,1.411
C7:C8,1.372
C8:N9,1.375
N9:C10,1.315
C10:N11,1.355
C5-C12,1.504
C12-C13,1.505
C13-C14,1.506
C14-C15,1.501
C15-S16,1.822
S16-C17,1.772
C17:C18,1.394
C18:C19,1.392
C19:C20,1.390
C20:C21,1.392
C21:C22,1.389
N11:C7,1.375
C14-C12,1.505
C22:C17,1.396

angle,value (degrees)
N1-C2-O3,177.6
C2-O3-C4,114.8
O3-C4-C5,111.0
C4-C5-N6,109.9
C4-C5-C12,111.0
N6-C5-C12,109.6
C5-N6-C7,115.1
N6-C7-C8,133.8
N6-C7-N11,121.0
C8-C7-N11,105.2
C7-C8-N9,110.5
C8-N9-C10,105.0
N9-C10-N11,112.1
C10-N11-C7,107.1

N#COC[C@H]1C[C@H]1O[C@H](c1ccccn1)C(F)(F)F:

bond,length (Å)
N1#C2,1.161
C2-O3,1.288
O3-C4,1.466
C4-C5,1.491
C5-C6,1.517
C6-C7,1.497
C7-O8,1.394
O8-C9,1.408
C9-C10,1.512
C10:C11,1.392
C11:C12,1.388
C12:C13,1.388
C13:C14,1.390
C14:N15,1.335
C9-C16,1.522
C16-F17,1.332
C16-F18,1.338
C16-F19,1.331
C7-C5,1.493
N15:C10,1.335

angle,value (degrees)
N1-C2-O3,176.8
C2-O3-C4,115.8
O3-C4-C5,111.4
C4-C5-C6,118.6
C4-C5-C7,119.0
C6-C5-C7,59.6
C5-C6-C7,59.4
C6-C7-O8,116.7
C6-C7-C5,61.0
O8-C7-C5,114.8
C7-O8-C9,112.6
O8-C9-C10,112.3
O8-C9-C16,105.1
C10-C9-C16,112.1

N#COC[C@H]1C[C@@H]1O[C@H](c1ccccn1)C(F)(F)F:

bond,length (Å)
N1#C2,1.161
C2-O3,1.288
O3-C4,1.468
C4-C5,1.490
C5-C6,1.516
C6-C7,1.485
C7-O8,1.395
O8-C9,1.411
C9-C10,1.511
C10:C11,1.390
C11:C12,1.388
C12:C13,1.387
C13:C14,1.389
C14:N15,1.334
C9-C16,1.522
C16-F17,1.332
C16-F18,1.334
C16-F19,1.335
C7-C5,1.504
N15:C10,1.334

angle,value (degrees)
N1-C2-O3,178.8
C2-O3-C4,113.2
O3-C4-C5,111.6
C4-C5-C6,118.9
C4-C5-C7,119.9
C6-C5-C7,58.9
C5-C6-C7,60.1
C6-C7-O8,115.2
C6-C7-C5,61.0
O8-C7-C5,117.3
C7-O8-C9,113.1
O8-C9-C10,113.7
O8-C9-C16,105.1
C10-C9-C16,112.0